Bond lengths and angles (computed, gas phase, atoms numbered as in the SMILES, hydrogens last)

CSc1cocc1/C=N\c1cc(CO)ccc1C=O:

bond: length (Å)
C1-S2: 1.809
S2-C3: 1.748
C3:C4: 1.355
C4:O5: 1.359
O5:C6: 1.353
C6:C7: 1.366
C7-C8: 1.460
C8=N9: 1.278
N9-C10: 1.407
C10:C11: 1.399
C11:C12: 1.385
C12-C13: 1.503
C13-O14: 1.416
C12:C15: 1.401
C15:C16: 1.381
C16:C17: 1.399
C17-C18: 1.477
C18=O19: 1.213
C7:C3: 1.449
C17:C10: 1.399

angle: value (degrees)
C1-S2-C3: 99.7
S2-C3-C4: 126.0
S2-C3-C7: 127.9
C4-C3-C7: 106.1
C3-C4-O5: 110.6
C4-O5-C6: 107.3
O5-C6-C7: 110.8
C6-C7-C8: 131.3
C6-C7-C3: 105.2
C8-C7-C3: 123.4
C7-C8-N9: 129.5
C8-N9-C10: 119.5
N9-C10-C11: 119.1
N9-C10-C17: 120.9

CC(=O)c1ccc(-c2ccccc2)nn1:

bond: length (Å)
C1-C2: 1.499
C2=O3: 1.214
C2-C4: 1.501
C4:C5: 1.397
C5:C6: 1.371
C6:C7: 1.403
C7-C8: 1.477
C8:C9: 1.396
C9:C10: 1.389
C10:C11: 1.390
C11:C12: 1.392
C12:C13: 1.388
C7:N14: 1.338
N14:N15: 1.328
N15:C4: 1.330
C13:C8: 1.397

angle: value (degrees)
C1-C2-O3: 123.0
C1-C2-C4: 117.9
O3-C2-C4: 119.1
C2-C4-C5: 120.1
C2-C4-N15: 116.8
C5-C4-N15: 123.1
C4-C5-C6: 117.0
C5-C6-C7: 117.8
C6-C7-C8: 121.9
C6-C7-N14: 122.1
C8-C7-N14: 116.0
C7-C8-C9: 120.8
C7-C8-C13: 119.9
C9-C8-C13: 119.2

c1ccc2c3c(sc2c1)CC3:

bond: length (Å)
C1:C2: 1.401
C2:C3: 1.384
C3:C4: 1.400
C4:C5: 1.431
C5:C6: 1.348
C6:S7: 1.723
S7:C8: 1.755
C8:C9: 1.394
C6-C10: 1.514
C10-C11: 1.579
C9:C1: 1.386
C8:C4: 1.419
C11-C5: 1.520

angle: value (degrees)
C2-C1-C9: 120.9
C1-C2-C3: 120.8
C2-C3-C4: 119.5
C3-C4-C5: 132.5
C3-C4-C8: 119.0
C5-C4-C8: 108.5
C4-C5-C6: 114.3
C4-C5-C11: 152.2
C6-C5-C11: 93.5
C5-C6-S7: 114.4
C5-C6-C10: 95.3
S7-C6-C10: 150.3
C6-S7-C8: 89.1
S7-C8-C9: 125.2